**Bond dissociation enthalpies of C=CC=NCOC (computed, gas phase, 298.15 K, ±0.4 kcal/mol)**

{"bond": "C-H", "radicals_formed": "[CH]=CC=NCOC + [H]", "bond_dissociation_enthalpy_kcal_per_mol": 111.8}
{"bond": "C-H", "radicals_formed": "C=[C]C=NCOC + [H]", "bond_dissociation_enthalpy_kcal_per_mol": 105.7}
{"bond": "C-C", "radicals_formed": "[CH]=C + [CH]=NCOC", "bond_dissociation_enthalpy_kcal_per_mol": 104.9}
{"bond": "C-H", "radicals_formed": "C=C[C]=NCOC + [H]", "bond_dissociation_enthalpy_kcal_per_mol": 98.9}
{"bond": "C-H", "radicals_formed": "[CH2]OCN=CC=C + [H]", "bond_dissociation_enthalpy_kcal_per_mol": 95.9}
{"bond": "C-O", "radicals_formed": "C=CC=NC[O] + [CH3]", "bond_dissociation_enthalpy_kcal_per_mol": 82.5}
{"bond": "C-N", "radicals_formed": "C=CC=[N] + [CH2]OC", "bond_dissociation_enthalpy_kcal_per_mol": 75.8}
{"bond": "C-H", "radicals_formed": "C=CC=N[CH]OC + [H]", "bond_dissociation_enthalpy_kcal_per_mol": 71.4}
{"bond": "C-O", "radicals_formed": "[CH2]N=CC=C + C[O]", "bond_dissociation_enthalpy_kcal_per_mol": 70.8}